Computed isomers (isolated molecules, 298.15 K)

C16H28N2OS (±1.3 kJ/mol):

isomer: relative enthalpy (kJ/mol)
CN[C@@H]1CS[C@@H]2[C@H](CCC[C@H]2NC(=O)C2CCCC2)C1: 0
CN[C@@H]1CS[C@@H]2[C@H](CCC[C@@H]2NC(=O)C2CCCC2)C1: 6
CN[C@@H]1CS[C@@H]2[C@@H](CCC[C@@H]2NC(=O)C2CCCC2)C1: 7
CN[C@@H]1CS[C@@H]2[C@@H](CCC[C@H]2NC(=O)C2CCCC2)C1: 12

C9H12N2O5S (±3 kJ/mol):

NC(=O)c1ccc(O[C@@H](CO)S(N)(=O)=O)cc1: 0
CS(=O)(=O)[C@@H](O)c1cc(NN)cc(C(=O)O)c1: 46
O=C(O)[C@@H]1C[C@H](CO)[C@@H](Sc2ncon2)CO1: 109
NS(=O)(=O)[C@@]1(C(=O)c2ccon2)CCCCO1: 205

C14H26N2 (±1.1 kJ/mol):

C1CCC[C@@H]2NC[C@H]3NCCC[C@@H]3[C@@H]2CC1: 0
C1CCC[C@@H]2NC[C@@H]3NCCC[C@H]3[C@@H]2CC1: 20
C1CCC[C@@H]2NC[C@@H]3NCCC[C@@H]3[C@H]2CC1: 31
C1CCC[C@@H]2NC[C@@H]3NCCC[C@@H]3[C@@H]2CC1: 39

C8H11NO2 (±2 kJ/mol):

CC(C)c1ccc(C(=O)O)[nH]1: 0
CCc1ccc(CC(=O)O)[nH]1: 21
N[C@@H](O)COc1ccccc1: 108
OCNc1cccc(CO)c1: 111
NC/C=C/C=C/C=C/C(=O)O: 158
CC(=O)c1ccc(N(C)C)o1: 162
C=CCCC(=O)C[C@@H](O)C#N: 183
C#C[C@@H]1CO[C@@H](NC(C)=O)C1: 227
CCOc1ccc(NO)cc1: 266
OCc1cc(C2CCC2)on1: 300
C#CCC(CC#N)(OC)OC: 336
C#C[C@@H]1CCC[C@@H]([N+](=O)[O-])C1: 458